Tautomers (computed, isolated molecules, 298.15 K, ±1.7 kJ/mol)

tautomer A,tautomer B,ΔH (A to B) (kJ/mol),ΔG (A to B) (kJ/mol)
C#CCC(CC=O)=NC,C#CCC(=CC=O)NC,-37.5,-33.8
C#CCC(CC=O)=NC,C#CCC(C=CO)=NC,19.6,21.8
CS(=O)C=C[N+](=O)[O-],CS(=O)C=C=[N+]([O-])O,151.6,149.5